**Computed bond dissociation enthalpy by substituent (isolated molecules, 298.15 K, ±2 kJ/mol)**

substituent: molecule | product | bond dissociation enthalpy (kJ/mol)
vinyl: C=CCOC(=O)CP(=O)(O)O | C=C[CH]OC(=O)CP(=O)(O)O + [H] | 355.1
mercapto: O=C(CP(=O)(O)O)OCS | O=C(CP(=O)(O)O)O[CH]S + [H] | 406.6
cyclopropyl: O=C(CP(=O)(O)O)OCC1CC1 | O=C(CP(=O)(O)O)O[CH]C1CC1 + [H] | 407.6
amino: NCOC(=O)CP(=O)(O)O | N[CH]OC(=O)CP(=O)(O)O + [H] | 408.4
chloro: O=C(CP(=O)(O)O)OCCl | O=C(CP(=O)(O)O)O[CH]Cl + [H] | 413.9
tert-butyl: CC(C)(C)COC(=O)CP(=O)(O)O | CC(C)(C)[CH]OC(=O)CP(=O)(O)O + [H] | 416.9
H: COC(=O)CP(=O)(O)O | [CH2]OC(=O)CP(=O)(O)O + [H] | 420.4
acetoxy: CC(=O)OCOC(=O)CP(=O)(O)O | CC(=O)O[CH]OC(=O)CP(=O)(O)O + [H] | 434.3